## Acidities, calculated (isolated molecules, 298.15 K, ±0.5 kcal/mol)

### O=C1CCC(CF)N1

| ion formed | atom | deprotonation enthalpy (kcal/mol) |
| --- | --- | --- |
| O=C1CCC(CF)[N-]1 | N | 355.6 |
| O=C1[CH-]CC(CF)N1 | C | 371.9 |

### COCSC(=O)CN

| ion formed | atom | deprotonation enthalpy (kcal/mol) |
| --- | --- | --- |
| COCSC(=O)[CH-]N | C | 355.4 |
| COCSC(=O)C[NH-] | N | 384.1 |

### O=C1CCC(Br)O1

| ion formed | atom | deprotonation enthalpy (kcal/mol) |
| --- | --- | --- |
| O=C1[CH-]CC(Br)O1 | C | 355.5 |

### O=C1OCC1CO

| ion formed | atom | deprotonation enthalpy (kcal/mol) |
| --- | --- | --- |
| O=C1OC[C-]1CO | C | 361.0 |
| O=C1OCC1C[O-] | O | 362.3 |

### C#Cc1ccnc(F)n1

| ion formed | atom | deprotonation enthalpy (kcal/mol) |
| --- | --- | --- |
| [C-]#Cc1ccnc(F)n1 | C | 356.3 |

### COC(=O)C1CCN(Cc2ccccc2)CC1

| ion formed | atom | deprotonation enthalpy (kcal/mol) |
| --- | --- | --- |
| COC(=O)[C-]1CCN(Cc2ccccc2)CC1 | C | 368.6 |

### CC(=O)NCNC(=O)NCBr

| ion formed | atom | deprotonation enthalpy (kcal/mol) |
| --- | --- | --- |
| CC(=O)NC[N-]C(=O)NCBr | N | 340.6 |
| CC(=O)[N-]CNC(=O)NCBr | N | 346.5 |
| [CH2-]C(=O)NCNC(=O)NCBr | C | 356.1 |